**Geometry (calculated, isolated molecules, Å, at the energy minimum)**

16
C6H6BrNOS
C -1.2639 -1.6870 1.7726
H 2.6368 -1.0281 -0.4479
S -1.8566 -0.2086 0.9610
H 0.7453 2.3340 -2.3342
H -2.0620 -1.9604 2.4588
C 1.7898 -0.3730 -0.5988
O -1.9127 0.8542 1.9921
C -0.3958 1.2013 -0.9175
H 2.7708 0.8885 -2.0337
C -0.3724 0.1185 -0.0371
H -0.3457 -1.4631 2.3067
Br -1.9336 2.2600 -1.1368
C 0.7435 1.4975 -1.6510
H -1.1019 -2.4713 1.0376
C 1.8620 0.6936 -1.4841
N 0.6964 -0.6561 0.1122

Structure: C[S@@](=O)c1ncccc1Br

28
C10H15NOS
H 3.5796 0.2699 -0.5457
C -1.1766 -0.5854 -0.1688
H 3.5841 -0.3579 -2.2225
C 1.5185 2.1739 1.7680
N 1.7544 1.8224 0.5080
H 2.5869 -1.1666 -0.9822
C 0.4147 1.7040 2.4575
H -1.7866 -1.5780 1.6845
H -2.8793 -0.2770 1.1738
H 0.2245 2.0149 3.4743
H -2.6293 -0.6173 -1.7610
C -0.4049 -1.8161 -0.6590
H 2.2269 2.8541 2.2212
C -1.9209 0.0903 -1.3272
H -1.1117 -2.5556 -1.0387
C -0.4404 0.8264 1.8093
C -2.2336 -1.0820 0.8220
O 0.8259 0.0799 -2.7650
H -2.8652 -1.8081 0.3119
H -1.2973 0.4538 2.3472
S 1.6291 0.8629 -1.7983
H -2.4839 0.9509 -0.9624
C 2.9942 -0.2165 -1.3200
H 0.1491 -2.2724 0.1637
H -1.2406 0.4094 -2.1108
H 0.2751 -1.5641 -1.4671
C 0.9262 0.9755 -0.1035
C -0.2190 0.4086 0.4910

Structure: C[S@@](=O)c1ncccc1C(C)(C)C

28
C13H10F3NS
C -1.3371 1.1096 -3.2231
H 2.6186 1.0282 1.9753
C 2.0884 -0.9656 3.7189
C 1.5061 -0.7670 2.3519
H -2.8890 1.5876 0.1057
C -0.7793 -1.1881 -3.4700
F 3.3191 -0.4527 3.8204
C 0.3390 -0.3331 -0.1381
C 1.8729 0.3431 1.5993
C -0.0022 -1.4565 0.6160
H 1.5754 1.4208 -0.2258
S -0.9437 2.5393 -0.9522
F 1.3421 -0.3699 4.6631
C -0.2802 -0.1530 -1.4758
F 2.1657 -2.2592 4.0488
H -1.7709 2.0315 -3.5844
H -1.6665 -0.0098 -5.0338
C 1.2887 0.5598 0.3586
C -1.2914 -0.0223 -4.0213
H 0.2991 -2.5390 2.4445
H -2.0951 2.8476 1.0710
C 0.5696 -1.6706 1.8618
H -0.7536 -2.1071 -4.0409
C -0.8361 1.0609 -1.9231
H -1.4033 1.2160 1.0247
H -0.7139 -2.1622 0.2125
C -1.9315 1.9708 0.4485
N -0.2908 -1.2590 -2.2326

Structure: CSc1cccnc1-c1ccc(C(F)(F)F)cc1

25
C12H10FNS
S -0.5220 0.1907 -2.4748
C 1.7966 -0.3682 -0.2707
F 4.2815 1.4760 1.5830
C -0.6520 -0.7471 0.1815
H -0.0813 0.7293 2.3180
H -1.4532 2.2076 -1.5430
C 0.7882 0.5926 1.6913
C 3.0238 0.1768 0.0873
H -2.9245 -1.2504 -2.2756
C 0.6668 -0.1579 0.5208
C 2.0043 1.1563 2.0550
H 0.2173 1.9368 -0.9702
C -0.4572 1.8725 -1.8204
C -1.2349 -0.6711 -1.0993
H 1.7214 -0.9628 -1.1682
H -2.9155 -2.3921 1.8547
H 3.9099 0.0151 -0.5078
N -1.2803 -1.3382 1.2077
C -3.0774 -1.9595 -0.2476
C 3.0998 0.9377 1.2397
C -2.4564 -1.9261 0.9924
H -4.0267 -2.4580 -0.3767
H -0.0784 2.4945 -2.6285
C -2.4605 -1.3024 -1.3005
H 2.1107 1.7478 2.9520

Structure: CSc1cccnc1-c1ccc(F)cc1

15
C6H6BrNS
C -0.1792 0.1371 0.5201
H -1.1997 -3.1988 -1.0410
Br -2.3285 1.4364 -0.8697
C -0.8849 -2.2726 -0.5802
H 1.8570 2.0168 -0.4781
N -1.5941 -1.1886 -0.9134
H 0.2527 2.6772 -0.9139
H 1.2754 3.5199 0.2649
S 0.2439 1.6703 1.2820
C -1.2516 -0.0385 -0.3701
C 0.5408 -1.0102 0.8473
C 0.1854 -2.2350 0.2980
C 0.9793 2.5455 -0.1170
H 0.7293 -3.1355 0.5414
H 1.3743 -0.9238 1.5297

Structure: CSc1cccnc1Br

18
C7H6F3NS
H 0.2830 0.2281 -3.5952
C 0.2138 -1.5193 -0.7106
C 0.1261 -0.0128 -2.5526
S -0.6399 -0.8647 1.8070
C -0.3188 -0.5176 0.0986
C -1.1910 1.8705 0.2729
N -0.3895 0.9605 -1.8018
F -0.3952 2.2094 1.2988
H 1.2358 0.5509 2.3477
C 0.4464 -1.2675 -2.0538
H 1.7517 -1.1321 2.0375
F -2.3878 1.5592 0.7781
C -0.6019 0.7104 -0.5143
H 0.4301 -2.4846 -0.2747
C 0.9932 -0.4983 2.4894
F -1.3438 2.9500 -0.4776
H 0.8575 -2.0266 -2.7025
H 0.9303 -0.7155 3.5531

Structure: CSc1cccnc1C(F)(F)F